**Computed reaction enthalpies from bond strengths (gas phase, 298.15 K, bond dissociation enthalpies in kcal/mol, machine-learned potential, ±0.5 kcal/mol)**

CCC(=O)CSC + Cl → CSCC(=O)C(C)Cl + [H][H]
Broken: C-H in CCC(=O)CSC 91.0, Cl-H in Cl 103.0
Formed: C-Cl in CSCC(=O)C(C)Cl 74.4, H-H in [H][H] 104.1
ΔH = 194.0 - 178.5 = 15.5 kcal/mol